# Isomers of C14H25FN2O2, computed (isolated molecules, 298.15 K, ±0.3 kcal/mol)

| isomer | ΔH relative to the lowest isomer listed (kcal/mol) |
| --- | --- |
| O=C(N[C@H]1CCCC[C@H](F)C1)[C@H]1CCCC[C@H]1NO | 2.1 |
| O=C(N[C@H]1CCCC[C@H](F)C1)[C@@H]1CCCC[C@@H]1NO | 2.0 |
| O=C(N[C@H]1CCCC[C@H](F)C1)[C@@H]1CCCC[C@H]1NO | 0.2 |
| O=C(N[C@H]1CCCC[C@@H](F)C1)[C@@H]1CCCC[C@H]1NO | 0.0 |